Acidities, calculated (isolated molecules, 298.15 K, machine-learned potential, ±0.5 kcal/mol)

COC(=O)C=CCCN:

ion formed,atom,deprotonation enthalpy (kcal/mol)
COC(=O)C=CCC[NH-],N,389.0

COC(=O)CC=CBr:

ion formed,atom,deprotonation enthalpy (kcal/mol)
COC(=O)[CH-]C=CBr,C,347.7

COC(=O)CC=CC#N:

ion formed,atom,deprotonation enthalpy (kcal/mol)
COC(=O)[CH-]C=CC#N,C,335.3

COC(=O)CC=CC=O:

ion formed,atom,deprotonation enthalpy (kcal/mol)
COC(=O)[CH-]C=CC=O,C,333.2

COC(=O)CC=CCN:

ion formed,atom,deprotonation enthalpy (kcal/mol)
COC(=O)[CH-]C=CCN,C,353.5
COC(=O)CC=CC[NH-],N,391.4

COC(=O)CC=CCO:

ion formed,atom,deprotonation enthalpy (kcal/mol)
COC(=O)[CH-]C=CCO,C,350.3
COC(=O)CC=CC[O-],O,368.4

COC(=O)CC=CF:

ion formed,atom,deprotonation enthalpy (kcal/mol)
COC(=O)[CH-]C=CF,C,354.1

COC(=O)CC=CN:

ion formed,atom,deprotonation enthalpy (kcal/mol)
COC(=O)[CH-]C=CN,C,363.7
COC(=O)CC=C[NH-],N,371.2

COC(=O)CC=CO:

ion formed,atom,deprotonation enthalpy (kcal/mol)
COC(=O)CC=C[O-],O,349.2
COC(=O)[CH-]C=CO,C,351.2